Bond lengths and angles of Fc1cocc1C1CC1, calculated (isolated molecules, atoms numbered as in the SMILES, hydrogens last)

| bond | length (Å) |
| --- | --- |
| F1-C2 | 1.331 |
| C2:C3 | 1.352 |
| C3:O4 | 1.362 |
| O4:C5 | 1.359 |
| C5:C6 | 1.358 |
| C6-C7 | 1.473 |
| C7-C8 | 1.508 |
| C8-C9 | 1.502 |
| C6:C2 | 1.429 |
| C9-C7 | 1.502 |

| angle | value (degrees) |
| --- | --- |
| F1-C2-C3 | 126.5 |
| F1-C2-C6 | 124.6 |
| C3-C2-C6 | 108.9 |
| C2-C3-O4 | 108.6 |
| C3-O4-C5 | 107.1 |
| O4-C5-C6 | 111.7 |
| C5-C6-C7 | 129.2 |
| C5-C6-C2 | 103.7 |
| C7-C6-C2 | 127.0 |
| C6-C7-C8 | 119.6 |
| C6-C7-C9 | 119.8 |
| C8-C7-C9 | 59.9 |
| C7-C8-C9 | 59.9 |
| C8-C9-C7 | 60.3 |